**Geometry, calculated (isolated molecules, Å, at the energy minimum)**

23
C10H10N2O
H -3.7782 -2.8517 -0.0390
N -3.0403 -2.3056 0.3690
H -2.6044 -2.6615 1.1984
C -1.1393 -0.8226 0.0809
H 1.6880 2.8726 -0.9609
C 0.9855 0.2627 -0.3713
N 0.4960 0.4640 4.4351
H 2.9975 0.7328 -0.8847
C 1.7024 2.1885 -1.8086
C -0.1684 -0.3782 -0.8138
H 2.0313 0.9715 1.3696
H 2.4511 2.5385 -2.5174
C -0.9753 -0.6066 1.4446
C 0.1713 0.0466 1.8965
H -1.7296 -0.9055 2.1579
H 2.0412 0.0982 -2.2111
C 0.3490 0.2794 3.3012
C 1.1469 0.4732 0.9961
C -2.3434 -1.5081 -0.4896
H -0.3348 -0.5468 -1.8695
H 0.7267 2.2333 -2.2907
O -2.6843 -1.3392 -1.6439
C 2.0112 0.7646 -1.3489

Structure: CCc1cc(C#N)cc(C(N)=O)c1

12
C4H6BrN
H 0.1444 0.9944 1.1941
C -0.7119 -0.7641 0.3341
C -0.2879 0.6957 0.2398
Br -2.0619 -1.0031 1.7217
H -1.1888 -1.0950 -0.5852
H 0.9860 1.9638 -0.9489
C 0.4116 -1.6467 0.6272
H 1.6039 0.3249 -0.7552
H 0.2609 0.6403 -1.8564
C 0.7002 0.9154 -0.8978
N 1.3325 -2.3136 0.8383
H -1.1891 1.2882 0.0884

Structure: CC[C@H](Br)C#N

26
C11H11NO3
H -0.1359 -2.5856 -1.1854
H 3.6845 -1.3371 -2.2808
C -0.7576 -0.7111 0.5435
C -1.3272 1.6100 0.8295
O -1.7219 2.6992 1.5343
H -2.2804 3.4826 3.2940
H -0.6301 -1.6963 0.9727
O 3.7493 -1.1635 -1.3293
H -0.4733 0.9556 -2.3813
C -0.6643 0.7776 -1.3303
C -1.1714 0.3366 1.3671
H 2.1563 -0.2588 -0.4010
C 2.2703 -2.2549 0.1711
H -1.1047 2.1588 3.4411
C 1.4579 -1.4814 -2.0155
C -0.0068 -1.6258 -1.6908
C 2.4421 -1.2114 -0.8581
C -1.9912 2.5102 2.9113
O 1.9157 -1.5516 -3.1309
C -1.0724 1.8264 -0.5280
H -0.5436 -1.6639 -2.6369
C -0.5005 -0.5093 -0.8052
H -1.3646 0.1418 2.4102
N 2.0829 -3.0713 0.9682
H -2.8081 1.8021 3.0583
H -1.2051 2.8212 -0.9277

Structure: COc1ccc(CC(=O)[C@H](O)C#N)cc1

34
C14H18O2
H 0.8328 -2.7805 2.4409
C 4.2015 -0.3045 1.4642
H 1.7625 -0.5262 2.5995
C -3.7419 2.0033 -3.3205
H 3.2776 -1.7947 0.2733
H -1.9606 2.1652 0.9913
O 4.0241 0.7254 2.0598
H 1.3244 -0.3765 -0.4041
C -1.2776 -0.1386 -1.3752
H -1.2037 -1.9837 0.6468
H -4.4623 2.7293 -2.9488
H -4.2906 1.1967 -3.8052
C 0.7759 -2.1397 1.5617
H -3.1374 2.4939 -4.0842
C -2.8149 2.1234 -0.9765
C -1.9922 1.6458 0.0418
C -1.2099 0.5096 -0.1384
H -2.1299 -0.1850 -3.3373
C -2.0953 0.3373 -2.3891
H -3.4149 3.0085 -0.8069
H 1.6168 0.9987 0.6683
H 0.9970 -2.7635 0.6916
H 5.9691 0.1368 1.0614
O 5.3800 -0.6055 0.8769
H -0.6856 -1.0295 -1.5475
C 1.1784 0.0037 0.6126
H 3.5184 -2.2253 1.9497
C 3.1987 -1.4118 1.2925
C -0.3172 -0.0031 0.9593
H -1.1690 -1.4817 2.3220
C -0.6008 -1.4687 1.3930
C -2.8781 1.4801 -2.2075
H -0.4542 0.6452 1.8276
C 1.7789 -0.9846 1.6071

Structure: Cc1ccc([C@H]2CC[C@@H](CC(=O)O)C2)cc1

35
C12H17F3N2S
H -1.7843 -0.7505 -0.4201
H 2.1462 -3.2138 3.3216
C 1.1949 -0.2720 -1.6191
C -0.5909 1.0208 -0.2924
C -0.8222 0.1641 -3.1228
C 0.1955 -0.8586 -2.6139
F -3.2271 2.1512 -0.2745
H 1.8648 -2.0544 5.6817
H 2.6706 0.1879 0.4579
C 1.9521 -2.1665 3.4899
N 1.8413 -1.3272 2.4004
H -0.3223 1.1316 -3.2089
C 1.6101 -0.1104 2.8015
C 1.7587 0.7822 0.5490
H -0.4064 1.8914 -0.9283
F -3.0008 0.6677 1.2700
H -0.7529 1.3944 0.7196
H -2.5838 1.2406 -2.5452
H 2.0035 -0.9886 -1.4572
H 1.9556 1.7757 0.1422
H 0.3702 -0.7977 0.2828
H -0.3161 -1.7199 -2.1743
F -4.1965 0.2355 -0.4659
S 1.5069 0.0945 4.5293
C 1.8103 -1.5962 4.7105
H 0.7608 -1.2437 -3.4638
H -1.1356 -0.1005 -4.1333
C -1.8507 0.2856 -0.7603
N 1.4215 0.9468 1.9554
H 1.6518 0.6114 -2.0810
H 1.5695 1.8543 2.3569
C 0.6404 0.1173 -0.2524
H -2.7802 -0.4962 -2.5224
C -3.0689 0.8358 -0.0579
C -2.0861 0.3072 -2.2751

Structure: FC(F)(F)[C@H]1CCCC[C@@H](CNc2nccs2)C1

22
C6H7N7OS
N 1.9484 -1.4535 -1.6619
C -2.1243 2.3550 -0.1489
H -2.0901 2.5325 -1.2237
C 2.3263 -1.5748 0.7973
N -1.4113 0.0258 0.3364
H -1.8411 3.2883 0.3411
N 1.9756 -3.5281 -0.6803
O 2.7250 -2.2308 1.7264
H -3.6296 1.9705 1.1831
C 2.0767 -2.2209 -0.5356
N 1.7395 -2.1808 -2.7104
H 2.3656 0.2452 1.8690
N -3.4552 1.8562 0.1936
H -4.1645 2.3853 -0.2920
C 0.6374 0.2359 0.6105
H 2.6803 0.4253 0.1340
C 2.0690 -0.0889 0.8768
N -0.3006 -0.6949 0.6120
C -1.1041 1.3213 0.1902
N 0.1931 1.4983 0.3597
S 1.7056 -3.7732 -2.2476
H -2.3217 -0.3936 0.2703

Structure: NCc1nc(CC(=O)c2nnsn2)n[nH]1